Geometry, calculated (isolated molecules, Å, at the energy minimum)

26
C10H14O2
C 1.290 1.304 -2.730
O -0.416 -2.437 2.141
H -3.457 -2.100 1.656
C -0.065 -0.531 0.305
C 0.001 0.603 1.310
H 0.754 -1.229 0.487
H -0.885 1.231 1.177
H -2.906 -3.304 0.502
H -0.902 0.601 -1.307
H -0.062 -0.860 -1.817
C -2.689 -2.847 1.465
H -0.021 0.197 2.320
H 0.487 2.640 -0.527
C 1.243 0.809 -1.355
C -1.344 -2.183 1.417
H 2.142 0.813 1.279
H 1.318 2.099 -4.853
H 1.296 2.260 1.790
C -0.025 -0.023 -1.121
H 2.112 0.161 -1.200
C 1.324 1.960 -0.345
H -2.693 -3.597 2.247
C 1.303 1.729 -3.859
O -1.305 -1.254 0.444
H 2.240 2.527 -0.511
C 1.262 1.432 1.083
SMILES: C#C[C@H]1CCC[C@@H](OC(C)=O)C1